# Proton affinities, calculated (isolated molecules, 298.15 K, ±0.6 kcal/mol)

## CSc1ncc(-c2ccccc2)cn1

{"ion_formed": "CSc1ncc(-c2ccccc2)c[nH+]1", "atom": "N", "proton_affinity_kcal_per_mol": 222.2}
{"ion_formed": "C[SH+]c1ncc(-c2ccccc2)cn1", "atom": "S", "proton_affinity_kcal_per_mol": 199.0}

## C=CCC(C#N)CBr

{"ion_formed": "C=CCC(C#[NH+])CBr", "atom": "N", "proton_affinity_kcal_per_mol": 190.5}

## CC(C)(C)c1nccc(Cc2ccccc2)n1

{"ion_formed": "CC(C)(C)c1nccc(Cc2ccccc2)[nH+]1", "atom": "N", "proton_affinity_kcal_per_mol": 231.4}
{"ion_formed": "CC(C)(C)c1nc(Cc2ccccc2)cc[nH+]1", "atom": "N", "proton_affinity_kcal_per_mol": 228.3}